**Calculated electron affinities of radicals (gas phase, 298.15 K, ±0.02 eV)**

radical	anion	electron affinity (eV)
C1CC(C2CC2)CC[N]1	C1CC(C2CC2)CC[N-]1	0.831
[C]#CN1CCCCC1	[C-]#CN1CCCCC1	1.921